**Computed proton affinities (gas phase, 298.15 K, machine-learned potential, ±0.02 eV)**

**[SiH3]c1ncccn1**

ion formed,atom,proton affinity (eV)
[SiH3]c1nccc[nH+]1,N,9.425

**c1cc(C2CCC2)ncn1**

ion formed,atom,proton affinity (eV)
c1cc(C2CCC2)[nH+]cn1,N,9.529
c1cc(C2CCC2)nc[nH+]1,N,9.517

**c1ccc(-c2ccnc(C3CC3)n2)cc1**

ion formed,atom,proton affinity (eV)
c1ccc(-c2cc[nH+]c(C3CC3)n2)cc1,N,9.909
c1ccc(-c2ccnc(C3CC3)[nH+]2)cc1,N,9.870